Bond dissociation enthalpy by substituent, calculated (gas phase, 298.15 K, machine-learned potential, ±2 kJ/mol)

substituent	molecule	product	bond dissociation enthalpy (kJ/mol)
isopropyl	CC(=O)OCC(C)CC(C)C	[CH2]OC(C)=O + C[CH]CC(C)C	367.3
acetyl	CC(=O)CC(C)COC(C)=O	C[CH]CC(C)=O + [CH2]OC(C)=O	374.6
hydroxymethyl	CC(=O)OCC(C)CCO	[CH2]OC(C)=O + C[CH]CCO	374.1
vinyl	C=CCC(C)COC(C)=O	C=CC[CH]C + [CH2]OC(C)=O	371.6
bromo	CC(=O)OCC(C)CBr	[CH2]OC(C)=O + C[CH]CBr	357.3
methoxycarbonyl	COC(=O)CC(C)COC(C)=O	C[CH]CC(=O)OC + [CH2]OC(C)=O	375.1
benzyl	CC(=O)OCC(C)CCc1ccccc1	[CH2]OC(C)=O + C[CH]CCc1ccccc1	370.1
chloro	CC(=O)OCC(C)CCl	[CH2]OC(C)=O + C[CH]CCl	365.2
formyl	CC(=O)OCC(C)CC=O	[CH2]OC(C)=O + C[CH]CC=O	370.5
mercapto	CC(=O)OCC(C)CS	[CH2]OC(C)=O + C[CH]CS	366.0
cyclopropyl	CC(=O)OCC(C)CC1CC1	[CH2]OC(C)=O + C[CH]CC1CC1	370.9
tert-butyl	CC(=O)OCC(C)CC(C)(C)C	[CH2]OC(C)=O + C[CH]CC(C)(C)C	363.5
carboxy	CC(=O)OCC(C)CC(=O)O	[CH2]OC(C)=O + C[CH]CC(=O)O	371.2
methylsulfonyl	CC(=O)OCC(C)CS(C)(=O)=O	[CH2]OC(C)=O + C[CH]CS(C)(=O)=O	362.8
acetoxy	CC(=O)OCC(C)COC(C)=O	[CH2]OC(C)=O + C[CH]COC(C)=O	377.6
cyano	CC(=O)OCC(C)CC#N	[CH2]OC(C)=O + C[CH]CC#N	375.9
methyl	CCC(C)COC(C)=O	C[CH]CC + [CH2]OC(C)=O	367.6
H	CC(=O)OCC(C)C	[CH2]OC(C)=O + C[CH]C	369.2
aminomethyl	CC(=O)OCC(C)CCN	[CH2]OC(C)=O + C[CH]CCN	366.4
hydroxy	CC(=O)OCC(C)CO	[CH2]OC(C)=O + C[CH]CO	383.4

substituent	molecule	product	bond dissociation enthalpy (kJ/mol)
trimethylsilyl	C[Si](C)(C)CC(=O)CC(O)CO	C[Si](C)(C)CC(=O)[CH]C(O)CO + [H]	390.4
4-nitrophenyl	O=C(Cc1ccc([N+](=O)[O-])cc1)CC(O)CO	O=C([CH]C(O)CO)Cc1ccc([N+](=O)[O-])cc1 + [H]	393.3
nitro	O=C(CC(O)CO)C[N+](=O)[O-]	O=C([CH]C(O)CO)C[N+](=O)[O-] + [H]	391.4
isopropenyl	C=C(C)CC(=O)CC(O)CO	C=C(C)CC(=O)[CH]C(O)CO + [H]	385.6
H	CC(=O)CC(O)CO	CC(=O)[CH]C(O)CO + [H]	394.3
acetoxy	CC(=O)OCC(=O)CC(O)CO	CC(=O)OCC(=O)[CH]C(O)CO + [H]	396.9